Distorted molecules, calculated positions (Å) and forces (eV/Å, ±0.009). Atoms in the order of the SMILES, hydrogens last

CC(=O)C/C=C\O[Si](C)(C)C

Energy above the relaxed shape: 0.458 eV

Positions:
C1 0.144 -3.071 -0.739
C2 -0.319 -3.338 0.683
O3 -0.178 -4.507 1.157
C4 -1.019 -2.268 1.475
C5 0.029 -1.307 1.983
C6 0.296 -0.129 1.416
O7 -0.272 0.291 0.314
Si8 0.044 1.708 -0.528
C9 -1.134 1.751 -1.948
C10 -0.163 3.129 0.631
C11 1.855 1.630 -1.085
H12 0.765 -3.839 -1.092
H13 0.664 -2.090 -0.702
H14 -0.723 -2.914 -1.371
H15 -1.598 -2.740 2.223
H16 -1.706 -1.719 0.775
H17 0.594 -1.630 2.865
H18 1.064 0.493 1.819
H19 -0.959 2.694 -2.547
H20 -0.986 0.867 -2.620
H21 -2.127 1.773 -1.623
H22 0.476 3.078 1.522
H23 0.034 4.077 0.128
H24 -1.211 3.132 1.021
H25 2.556 1.487 -0.232
H26 2.084 2.571 -1.601
H27 2.014 0.816 -1.803

Forces:
C1 -0.509 2.257 1.499
C2 0.073 -4.130 0.421
O3 -0.274 3.239 -0.993
C4 0.336 1.193 -1.899
C5 -0.333 -0.503 0.705
C6 0.865 -0.955 1.186
O7 -1.307 0.788 -1.917
Si8 1.126 -0.559 0.304
C9 1.756 0.261 -1.513
C10 -0.858 0.116 0.670
C11 -0.329 -0.064 0.190
H12 0.728 -0.978 -0.413
H13 -0.080 -0.557 -0.311
H14 -0.164 -0.127 -0.130
H15 -0.372 -0.357 0.938
H16 0.570 -0.405 0.607
H17 -0.190 0.367 -0.392
H18 0.498 0.403 0.388
H19 -0.113 -1.015 0.518
H20 -0.126 0.783 0.517
H21 -1.574 -0.045 0.495
H22 0.009 -0.076 -0.324
H23 -0.077 0.032 0.053
H24 0.667 0.156 -0.362
H25 -0.485 0.190 -0.572
H26 0.175 -0.148 0.159
H27 -0.009 0.133 0.178

NC(=O)[C@@H]1CC[C@H](CO)C1=O

Energy above the relaxed shape: 11.696 eV

Positions:
N1 -0.617 -2.520 0.968
C2 0.029 -1.681 1.426
O3 -0.349 -1.049 2.678
C4 0.914 -0.641 0.766
C5 1.515 0.429 1.215
C6 0.348 1.605 0.679
C7 0.011 0.935 -0.742
C8 -1.088 1.354 -1.470
O9 -1.169 0.903 -2.815
C10 0.194 -0.379 -0.806
O11 -0.230 -1.350 -1.569
H12 -1.407 -3.108 1.498
H13 -0.444 -2.660 -0.077
H14 1.755 -1.666 0.467
H15 2.283 0.722 0.755
H16 1.245 0.567 2.305
H17 -0.480 1.473 1.070
H18 0.824 2.535 0.586
H19 1.146 1.090 -1.456
H20 -1.846 1.069 -1.034
H21 -0.909 2.559 -1.629
H22 -1.146 0.102 -2.680

Forces:
N1 -8.003 -12.407 -7.051
C2 3.562 16.902 12.818
O3 1.612 -3.433 -4.089
C4 -0.754 -13.930 -8.037
C5 -7.361 6.637 7.059
C6 7.960 -3.250 -5.878
C7 6.284 4.831 -0.719
C8 4.930 8.922 -7.564
O9 -0.021 12.302 -1.249
C10 0.812 -9.921 2.194
O11 1.502 4.033 2.711
H12 2.647 2.170 -1.459
H13 -0.713 -0.314 1.535
H14 -1.200 2.848 0.245
H15 6.530 2.043 -2.661
H16 1.661 -0.296 -0.761
H17 -7.465 -0.366 5.079
H18 -0.023 1.317 0.044
H19 -2.618 0.014 1.474
H20 -8.186 -1.927 4.605
H21 -1.462 -2.712 0.820
H22 0.306 -13.462 0.883